Imine formation with methylamine with CN by substituent (computed, gas phase, 298.15 K, ±0.7 kcal/mol):

substituent: molecule | product | reaction enthalpy (kcal/mol)
ethynyl: C#CC(=O)CC=C | C#CC(CC=C)=NC + O | -5.6
H: C=CCC=O | C=CCC=NC + O | -5.3
2-hydroxyethyl: C=CCC(=O)CCO | C=CCC(CCO)=NC + O | -1.6
methoxymethyl: C=CCC(=O)COC | C=CCC(COC)=NC + O | -0.7
benzyl: C=CCC(=O)Cc1ccccc1 | C=CCC(Cc1ccccc1)=NC + O | -0.6